Distorted molecules, calculated positions (Å), relaxed positions (Å), forces (eV/Å, ±0.009) and work on the way back, half of force times distance (eV). Atoms in the order of the SMILES, hydrogens last

C/N=C(/CS(C)(=O)=O)c1ccc(F)cc1:

atom  x (Å)   y (Å)   z (Å)   x0 (Å)  y0 (Å)  z0 (Å)  Fx (eV/Å)  Fy (eV/Å)  Fz (eV/Å)  work (eV)
C1    -2.292  -1.288  -0.291  -2.292  -1.288  -0.291  0.025      -0.002     0.028      0.000
N2    -1.201  -0.868  -1.152  -1.201  -0.868  -1.152  0.044      0.023      -0.012     0.000
C3    -0.084  -0.525  -0.644  -0.084  -0.525  -0.644  -0.060     -0.029     0.039      0.000
C4    0.996   -0.091  -1.603  0.996   -0.091  -1.603  0.026      0.000      -0.040     0.000
S5    0.831   1.640   -2.026  0.831   1.640   -2.026  0.015      -0.035     -0.001     0.000
C6    -0.537  1.662   -3.137  -0.537  1.662   -3.137  -0.005     0.024      -0.018     0.000
O7    2.010   2.018   -2.747  2.010   2.018   -2.747  0.013      0.008      -0.008     0.000
O8    0.456   2.352   -0.837  0.456   2.352   -0.837  -0.011     0.021      0.008      0.000
C9    0.253   -0.486  0.808   0.253   -0.486  0.808   0.003      -0.018     -0.039     0.000
C10   -0.303  0.482   1.643   -0.303  0.482   1.643   -0.027     0.062      0.054      0.000
C11   0.018   0.516   2.995   0.018   0.516   2.995   -0.155     0.007      -0.517     0.000
C12   0.893   -0.434  3.491   0.893   -0.434  3.491   -1.159     -0.071     -4.860     0.000
F13   1.176   -0.410  4.692   1.201   -0.409  4.796   1.389      0.108      5.863      0.322
C14   1.467   -1.404  2.690   1.467   -1.404  2.690   -0.100     -0.047     -0.501     0.000
C15   1.145   -1.417  1.338   1.145   -1.417  1.338   0.038      -0.042     0.005      0.000
H16   -2.003  -1.466  0.746   -2.003  -1.466  0.746   -0.003     0.005      -0.017     0.000
H17   -3.066  -0.521  -0.314  -3.066  -0.521  -0.314  -0.012     0.007      0.003      0.000
H18   -2.723  -2.194  -0.710  -2.723  -2.194  -0.710  -0.011     -0.015     -0.009     0.000
H19   0.955   -0.650  -2.535  0.955   -0.650  -2.535  0.001      0.007      0.014      0.000
H20   1.993   -0.159  -1.168  1.993   -0.159  -1.168  -0.018     -0.001     -0.005     0.000
H21   -0.757  2.714   -3.308  -0.757  2.714   -3.308  0.006      -0.015     -0.002     0.000
H22   -0.245  1.174   -4.063  -0.245  1.174   -4.063  -0.001     0.005      0.015      0.000
H23   -1.376  1.153   -2.673  -1.376  1.153   -2.673  -0.009     -0.008     0.006      0.000
H24   -0.966  1.227   1.228   -0.966  1.227   1.228   -0.005     0.000      -0.023     0.000
H25   -0.394  1.264   3.655   -0.394  1.264   3.655   0.010      -0.002     0.025      0.000
H26   2.145   -2.124  3.122   2.145   -2.124  3.122   0.008      0.002      0.015      0.000
H27   1.585   -2.169  0.696   1.585   -2.169  0.696   0.000      0.002      -0.023     0.000

Sum of the work: 0.322 eV. Energy above the relaxed shape: 0.289 eV

C=C[C@H](C=O)O/C=C\C#CC:

atom  x (Å)   y (Å)   z (Å)   x0 (Å)  y0 (Å)  z0 (Å)  Fx (eV/Å)  Fy (eV/Å)  Fz (eV/Å)  work (eV)
C1    -2.388  0.225   1.466   -2.362  0.269   1.389   5.420      1.850      -1.694     0.176
C2    -1.632  1.369   1.802   -1.665  1.345   1.747   -4.795     -3.519     -0.781     0.143
C3    -0.316  1.613   1.322   -0.239  1.585   1.357   4.128      -2.418     2.180      0.231
C4    -0.156  2.790   0.501   -0.203  2.809   0.450   -2.135     -2.442     -6.163     0.184
O5    -0.144  3.894   0.834   -0.095  3.934   0.865   0.692      4.271      2.219      0.137
O6    0.252   0.411   0.697   0.255   0.457   0.663   0.156      1.368      -0.171     0.035
C7    1.607   0.512   0.395   1.594   0.473   0.443   -1.603     -1.640     -0.318     0.035
C8    2.178   -0.401  -0.407  2.181   -0.406  -0.378  0.011      0.146      0.189      0.002
C9    1.471   -1.429  -1.093  1.474   -1.397  -1.110  3.263      4.784      3.493      0.052
C10   0.915   -2.212  -1.729  0.886   -2.244  -1.743  -4.437     -5.762     -4.723     0.190
C11   0.116   -3.244  -2.519  0.172   -3.260  -2.507  5.290      -1.159     1.195      0.165
H12   -1.839  -0.503  0.754   -1.912  -0.516  0.802   -1.334     1.044      1.442      0.077
H13   -3.382  0.118   1.706   -3.392  0.159   1.692   -1.858     -0.293     0.741      -0.002
H14   -2.141  2.106   2.391   -2.113  2.139   2.331   0.225      0.516      0.222      0.005
H15   0.313   1.786   2.235   0.366   1.797   2.243   -0.216     0.067      -0.457     -0.007
H16   -0.358  2.597   -0.692  -0.315  2.579   -0.624  0.849      -0.220     2.108      0.092
H17   2.188   1.191   0.945   2.165   1.217   0.984   0.527      1.069      0.616      0.020
H18   3.255   -0.357  -0.505  3.255   -0.352  -0.479  -0.050     0.019      -0.068     -0.001
H19   0.347   -4.274  -2.086  0.395   -4.255  -2.127  -0.339     1.302      -0.569     0.016
H20   0.375   -3.279  -3.572  0.460   -3.227  -3.557  0.385      0.182      0.001      0.021
H21   -0.863  -3.095  -2.478  -0.903  -3.104  -2.443  -4.177     0.836      0.537      0.089

Sum of the work: 1.658 eV. Energy above the relaxed shape: 1.664 eV